Calculated bond lengths and angles (isolated molecules, atoms numbered as in the SMILES, hydrogens last):

C=C/C(=C/CCl)C1CC1:

bond	length (Å)
C1=C2	1.338
C2-C3	1.465
C3=C4	1.347
C4-C5	1.484
C5-Cl6	1.805
C3-C7	1.490
C7-C8	1.506
C8-C9	1.499
C9-C7	1.507

angle	value (degrees)
C1-C2-C3	125.3
C2-C3-C4	118.1
C2-C3-C7	118.1
C4-C3-C7	123.8
C3-C4-C5	126.0
C4-C5-Cl6	110.8
C3-C7-C8	121.6
C3-C7-C9	119.2
C8-C7-C9	59.7
C7-C8-C9	60.2
C8-C9-C7	60.1

C=C/C(=C/CN)C1CC1:

bond	length (Å)
C1=C2	1.338
C2-C3	1.466
C3=C4	1.347
C4-C5	1.493
C5-N6	1.466
C3-C7	1.492
C7-C8	1.504
C8-C9	1.500
C9-C7	1.507

angle	value (degrees)
C1-C2-C3	125.7
C2-C3-C4	118.1
C2-C3-C7	117.9
C4-C3-C7	123.9
C3-C4-C5	127.4
C4-C5-N6	109.5
C3-C7-C8	121.5
C3-C7-C9	119.2
C8-C7-C9	59.7
C7-C8-C9	60.2
C8-C9-C7	60.0

C=C/C(=C\CN)C1CC1:

bond	length (Å)
C1=C2	1.339
C2-C3	1.465
C3=C4	1.347
C4-C5	1.500
C5-N6	1.467
C3-C7	1.491
C7-C8	1.507
C8-C9	1.504
C9-C7	1.499

angle	value (degrees)
C1-C2-C3	124.5
C2-C3-C4	122.6
C2-C3-C7	116.4
C4-C3-C7	120.9
C3-C4-C5	127.8
C4-C5-N6	113.9
C3-C7-C8	119.7
C3-C7-C9	121.9
C8-C7-C9	60.0
C7-C8-C9	59.7
C8-C9-C7	60.3

C=C/C(=C\COC)C1CC1:

bond	length (Å)
C1=C2	1.339
C2-C3	1.466
C3=C4	1.347
C4-C5	1.498
C5-O6	1.419
O6-C7	1.411
C3-C8	1.490
C8-C9	1.499
C9-C10	1.503
C10-C8	1.508

angle	value (degrees)
C1-C2-C3	124.4
C2-C3-C4	122.7
C2-C3-C8	116.4
C4-C3-C8	120.9
C3-C4-C5	127.7
C4-C5-O6	111.8
C5-O6-C7	112.0
C3-C8-C9	122.0
C3-C8-C10	119.7
C9-C8-C10	60.0
C8-C9-C10	60.3
C9-C10-C8	59.7

C=C/C(=C\N)C1CC1:

bond	length (Å)
C1=C2	1.341
C2-C3	1.456
C3=C4	1.349
C4-N5	1.390
C3-C6	1.487
C6-C7	1.501
C7-C8	1.504
C8-C6	1.507

angle	value (degrees)
C1-C2-C3	125.0
C2-C3-C4	121.9
C2-C3-C6	117.9
C4-C3-C6	120.1
C3-C4-N5	127.0
C3-C6-C7	121.5
C3-C6-C8	120.1
C7-C6-C8	60.0
C6-C7-C8	60.2
C7-C8-C6	59.8

C=C/C(=C\OC)C1CC1:

bond	length (Å)
C1=C2	1.340
C2-C3	1.458
C3=C4	1.344
C4-O5	1.358
O5-C6	1.417
C3-C7	1.486
C7-C8	1.502
C8-C9	1.504
C9-C7	1.506

angle	value (degrees)
C1-C2-C3	124.3
C2-C3-C4	120.9
C2-C3-C7	119.2
C4-C3-C7	119.9
C3-C4-O5	122.4
C4-O5-C6	113.7
C3-C7-C8	121.5
C3-C7-C9	119.7
C8-C7-C9	60.0
C7-C8-C9	60.1
C8-C9-C7	59.9